# Computed conformers of O=[N+]([O-])[C@H]1CCCC[C@@H](O)C1 (gas phase, atoms numbered as in the SMILES, hydrogens last, ±0.1 kcal/mol)

conformer	shape	energy above the lowest (kcal/mol)
1	O1-N2-C4-C5 -96°; C8-C9-O10-H22 160°; hydrogen bond O10-H···O1 2.02 Å	0.00
2	O1-N2-C4-C5 120°; C8-C9-O10-H22 -50°	1.82
3	O1-N2-C4-C5 -137°; C8-C9-O10-H22 159°; hydrogen bond O10-H···O1 2.11 Å	2.30
4	O1-N2-C4-C5 119°; C8-C9-O10-H22 57°	2.31
5	O1-N2-C4-C5 -72°; C8-C9-O10-H22 56°	2.65